Conformers of CC(=O)O[C@H](C=O)Cc1cccs1, calculated (isolated molecules, atoms numbered as in the SMILES, hydrogens last, ±0.004 eV):

conformer: shape | relative energy (eV)
1: C1-C2-O4-C5 -177°; C2-O4-C5-C6 -65°; O4-C5-C6-O7 173°; O4-C5-C8-C9 66°; C5-C8-C9-C10 99° | 0.000
2: C1-C2-O4-C5 176°; C2-O4-C5-C6 -73°; O4-C5-C6-O7 -8°; O4-C5-C8-C9 -67°; C5-C8-C9-C10 86° | 0.028
3: C1-C2-O4-C5 174°; C2-O4-C5-C6 -68°; O4-C5-C6-O7 -14°; O4-C5-C8-C9 179°; C5-C8-C9-C10 -104° | 0.028
4: C1-C2-O4-C5 174°; C2-O4-C5-C6 58°; O4-C5-C6-O7 -163°; O4-C5-C8-C9 -52°; C5-C8-C9-C10 -81° | 0.030
5: C1-C2-O4-C5 -179°; C2-O4-C5-C6 -64°; O4-C5-C6-O7 172°; O4-C5-C8-C9 62°; C5-C8-C9-C10 -81° | 0.032